## Calculated geometry (gas phase, Å, at the energy minimum)

33
C13H13N5O2
C -0.51 2.99 -0.99
N -4.21 2.79 -0.97
C -1.32 1.02 0.18
H 5.92 -2.46 -0.56
C -1.79 3.42 -1.27
H 0.24 -0.98 -0.68
H 1.94 -0.74 -1.15
H -5.93 1.68 -0.36
C -3.93 0.89 0.18
H -4.66 3.55 -1.44
H 0.76 0.20 1.50
C -2.64 1.44 -0.11
H 3.18 -4.50 1.59
H 0.35 3.57 -1.31
O 1.05 1.53 -0.05
H 2.41 0.45 0.92
C 3.61 -3.75 0.96
H -1.16 0.10 0.72
N 0.86 -2.81 1.18
H -0.89 -2.87 1.77
O -0.42 -2.25 1.21
H -1.96 4.33 -1.83
N 4.90 -3.78 0.62
C -0.28 1.80 -0.26
N 5.04 -2.71 -0.14
C -4.85 1.74 -0.36
C -2.85 2.63 -0.83
C 1.26 -0.88 -0.31
N 3.96 -1.97 -0.34
C 1.65 -2.13 0.43
C 1.38 0.33 0.61
C 3.02 -2.62 0.36
H -4.14 -0.02 0.71
SMILES: O/N=C(\CCOc1ccc2[nH]ccc2c1)c1cn[nH]n1